Computed forces (±0.009 eV/Å), one bond to hydrogen stretched or pressed. Atoms in the order of the SMILES, hydrogens last

| molecule | bond | relaxed length (Å) | length (Å) | force on H, away from its neighbour (eV/Å) | energy above the relaxed shape (eV) |
| --- | --- | --- | --- | --- | --- |
| N#Cc1ccc([C@@H](O)[C@H](O)CN)cc1 | C13–H25 | 1.079 | 0.949 | 6.800 | 0.389 |